## Reaction energies, computed (gas phase, 298.15 K, machine-learned potential, ±0.6 kcal/mol)

reaction: type | heat of reaction (kcal/mol) | Gibbs energy of reaction (kcal/mol)
N#Cc1nc(F)co1 + C → C#N + Cc1nc(F)co1: exchange of groups with methane | -3.4 | -4.3
N#Cc1nc(F)co1 + O[N+](=O)[O-] → N#Cc1nc(F)c([N+](=O)[O-])o1 + O: nitration of the aromatic ring with nitric acid | -16.7 | -15.6